# Deprotonation enthalpies of NCCC(=O)C(=O)O, computed (gas phase, 298.15 K, ±0.02 eV)

ion formed: atom | deprotonation enthalpy (eV)
NCCC(=O)C(=O)[O-]: O | 14.396
NC[CH-]C(=O)C(=O)O: C | 14.667